Bond dissociation enthalpy by substituent (calculated, isolated molecules, 298.15 K, ±0.5 kcal/mol)

substituent: molecule, product, bond dissociation enthalpy (kcal/mol)
ethyl: CCCCCF, CCCC[CH]F + [H], 99.6
fluoromethyl: FCCCCF, F[CH]CCCF + [H], 99.7
vinyl: C=CCCCF, C=CCC[CH]F + [H], 99.8
trifluoromethyl: FCCCC(F)(F)F, F[CH]CCC(F)(F)F + [H], 99.9
nitro: O=[N+]([O-])CCCF, O=[N+]([O-])CC[CH]F + [H], 100.6

methylthio: C#Cc1ccc(SC)s1, C#Cc1[c]cc(SC)s1 + [H], 116.2
aminomethyl: C#Cc1ccc(CN)s1, C#Cc1[c]cc(CN)s1 + [H], 116.3
bromo: C#Cc1ccc(Br)s1, C#Cc1[c]cc(Br)s1 + [H], 116.4
fluoro: C#Cc1ccc(F)s1, C#Cc1[c]cc(F)s1 + [H], 116.5
vinyl: C#Cc1ccc(C=C)s1, C#Cc1[c]cc(C=C)s1 + [H], 116.6

amino: NCC(=O)CC(O)c1ccccc1, N[CH]C(=O)CC(O)c1ccccc1 + [H], 75.3
isopropenyl: C=C(C)CC(=O)CC(O)c1ccccc1, C=C(C)[CH]C(=O)CC(O)c1ccccc1 + [H], 83.3
propynyl: CC#CCC(=O)CC(O)c1ccccc1, CC#C[CH]C(=O)CC(O)c1ccccc1 + [H], 83.8
methoxycarbonyl: COC(=O)CC(=O)CC(O)c1ccccc1, COC(=O)[CH]C(=O)CC(O)c1ccccc1 + [H], 92.4
acetyl: CC(=O)CC(=O)CC(O)c1ccccc1, CC(=O)[CH]C(=O)CC(O)c1ccccc1 + [H], 93.1